Bond dissociation enthalpies of OC1NCC2CCCC21, computed (gas phase, 298.15 K, from a machine-learned potential, ±0.02 eV):

bond: radicals formed, bond dissociation enthalpy (eV)
- O-H: [O]C1NCC2CCCC21 + [H], 4.566
- C-H: OC1NCC2CCC[C]21 + [H], 4.316
- C-H: OC1NCC2[CH]CCC21 + [H], 4.301
- C-H: OC1NCC2C[CH]CC21 + [H], 4.296
- C-H: OC1NC[C]2CCCC21 + [H], 4.291
- C-H: OC1NCC2CC[CH]C21 + [H], 4.265
- N-H: OC1[N]CC2CCCC21 + [H], 4.178
- C-H: O[C]1NCC2CCCC12 + [H], 4.081
- C-O: [OH] + [CH]1NCC2CCCC12, 4.039
- C-H: OC1N[CH]C2CCCC21 + [H], 4.037